# Conformers, computed (gas phase, atoms numbered as in the SMILES, hydrogens last, ±0.4 kJ/mol)

## CP(C)[C@H]1c2ncc(C(C)(C)C)cc2S[C@]1(N)F

conformer: shape | energy above the lowest (kJ/mol)
1: C1-P2-C4-C5 79°; C7-C8-C9-C10 0°; S15-C16-N17-H37 76° | 0.00
2: C1-P2-C4-C5 -46°; C7-C8-C9-C10 -179°; S15-C16-N17-H37 169° | 0.80
3: C1-P2-C4-C5 76°; C7-C8-C9-C10 179°; S15-C16-N17-H37 77° | 6.52
4: C1-P2-C4-C5 165°; C7-C8-C9-C10 61°; S15-C16-N17-H37 -175° | 9.22
5: C1-P2-C4-C5 173°; C7-C8-C9-C10 178°; S15-C16-N17-H37 170° | 9.39

## CP(C)[C@H]1c2ncc(C(C)(C)C)cc2S[C@@]1(N)F

1: C1-P2-C4-C5 70°; C7-C8-C9-C10 -1°; S15-C16-N17-H37 62° | 0.00
2: C1-P2-C4-C5 -43°; C7-C8-C9-C10 -178°; S15-C16-N17-H37 56° | 8.66
3: C1-P2-C4-C5 64°; C7-C8-C9-C10 -179°; S15-C16-N17-H37 180° | 8.82
4: C1-P2-C4-C5 69°; C7-C8-C9-C10 179°; S15-C16-N17-H37 -179° | 10.15
5: C1-P2-C4-C5 -176°; C7-C8-C9-C10 179°; S15-C16-N17-H37 175° | 11.86